Proton affinities (calculated, gas phase, 298.15 K, ±0.5 kcal/mol)

**NC1(O)CCC2CCC21**

ion formed            atom  proton affinity (kcal/mol)
[NH3+]C1(O)CCC2CCC21  N     220.4

**NC1(S)CCCN1**

ion formed        atom  proton affinity (kcal/mol)
NC1(S)CCC[NH2+]1  N     224.9
[NH3+]C1(S)CCCN1  N     220.8

**NC12CCCC1OCC2**

ion formed          atom  proton affinity (kcal/mol)
[NH3+]C12CCCC1OCC2  N     219.6
NC12CCCC1[OH+]CC2   O     201.3

**NC1C(F)CC1(N)O**

ion formed           atom  proton affinity (kcal/mol)
NC1(O)CC(F)C1[NH3+]  N     220.2
NC1C(F)CC1([NH3+])O  N     220.0

**NC1C(F)CC1NO**

ion formed         atom  proton affinity (kcal/mol)
[NH3+]C1C(F)CC1NO  N     219.2
NC1C(F)CC1[NH2+]O  N     216.2